Bond strengths, calculated (gas phase, 298.15 K, ±0.02 eV)

**COC1(C(N)=O)CCC1**

bond	radicals formed	bond dissociation enthalpy (eV)
N-H	COC1(C([NH])=O)CCC1 + hydrogen atom ([H])	5.003
C-H	COC1(C(N)=O)[CH]CC1 + hydrogen atom ([H])	4.399
C-H	COC1(C(N)=O)C[CH]C1 + hydrogen atom ([H])	4.392
C-N	COC1([C]=O)CCC1 + amino radical ([NH2])	4.315
C-H	[CH2]OC1(C(N)=O)CCC1 + hydrogen atom ([H])	4.198
C-C	CO[C]1CCC1 + N[C]=O	3.719
C-O	methoxy radical (C[O]) + NC(=O)[C]1CCC1	3.658
C-O	methyl radical ([CH3]) + NC(=O)C1([O])CCC1	3.455

**COC1(C)CCCC1**

bond	radicals formed	bond dissociation enthalpy (eV)
C-H	[CH2]C1(OC)CCCC1 + hydrogen atom ([H])	4.393
C-H	COC1(C)[CH]CCC1 + hydrogen atom ([H])	4.209
C-H	COC1(C)C[CH]CC1 + hydrogen atom ([H])	4.194
C-H	[CH2]OC1(C)CCCC1 + hydrogen atom ([H])	4.147
C-C	CO[C]1CCCC1 + methyl radical ([CH3])	3.684
C-O	methoxy radical (C[O]) + C[C]1CCCC1	3.620
C-O	methyl radical ([CH3]) + CC1([O])CCCC1	3.537

**COC1(C)CCCSC1**

bond	radicals formed	bond dissociation enthalpy (eV)
C-H	[CH2]C1(OC)CCCSC1 + hydrogen atom ([H])	4.426
C-H	COC1(C)[CH]CCSC1 + hydrogen atom ([H])	4.331
C-H	COC1(C)C[CH]CSC1 + hydrogen atom ([H])	4.245
C-H	[CH2]OC1(C)CCCSC1 + hydrogen atom ([H])	4.150
C-H	COC1(C)[CH]SCCC1 + hydrogen atom ([H])	4.109
C-H	COC1(C)CC[CH]SC1 + hydrogen atom ([H])	4.039
C-C	CO[C]1CCCSC1 + methyl radical ([CH3])	3.653
C-O	methoxy radical (C[O]) + C[C]1CCCSC1	3.641
C-O	methyl radical ([CH3]) + CC1([O])CCCSC1	3.573

**COC1(C=O)CC1**

bond	radicals formed	bond dissociation enthalpy (eV)
C-H	COC1(C=O)[CH]C1 + hydrogen atom ([H])	4.771
C-H	[CH2]OC1(C=O)CC1 + hydrogen atom ([H])	4.180
C-O	methoxy radical (C[O]) + O=C[C]1CC1	3.919
C-C	CO[C]1CC1 + formyl radical ([CH]=O)	3.886
C-H	COC1([C]=O)CC1 + hydrogen atom ([H])	3.879
C-O	methyl radical ([CH3]) + [O]C1(C=O)CC1	3.062

**COC1(Cl)CCC1F**

bond	radicals formed	bond dissociation enthalpy (eV)
C-F	COC1(Cl)[CH]CC1 + fluorine atom ([F])	4.947
C-H	COC1(Cl)C[CH]C1F + hydrogen atom ([H])	4.453
C-H	COC1(Cl)[CH]CC1F + hydrogen atom ([H])	4.405
C-H	COC1(Cl)CC[C]1F + hydrogen atom ([H])	4.303
C-H	[CH2]OC1(Cl)CCC1F + hydrogen atom ([H])	4.270
C-O	methoxy radical (C[O]) + FC1CC[C]1Cl	3.848
C-Cl	CO[C]1CCC1F + chlorine atom ([Cl])	3.622
C-O	methyl radical ([CH3]) + [O]C1(Cl)CCC1F	3.575

**COC1(Cl)CCCN1**

bond	radicals formed	bond dissociation enthalpy (eV)
C-H	COC1(Cl)[CH]CCN1 + hydrogen atom ([H])	4.381
C-H	[CH2]OC1(Cl)CCCN1 + hydrogen atom ([H])	4.258
C-H	COC1(Cl)C[CH]CN1 + hydrogen atom ([H])	4.244
N-H	COC1(Cl)CCC[N]1 + hydrogen atom ([H])	4.143
C-H	COC1(Cl)CC[CH]N1 + hydrogen atom ([H])	4.014
C-O	methoxy radical (C[O]) + Cl[C]1CCCN1	3.786
C-Cl	CO[C]1CCCN1 + chlorine atom ([Cl])	3.693
C-O	methyl radical ([CH3]) + [O]C1(Cl)CCCN1	3.573